Relaxed molecules, calculated positions (bohr). Atoms in no particular order

atom x y z
N1 3.142 -1.856 -6.313
C2 -0.779 0.194 1.319
H3 -3.462 -1.610 3.823
C4 1.769 4.239 0.982
C5 -0.596 -2.807 -1.501
H6 1.048 4.665 -0.901
H7 -3.249 -5.406 0.261
N8 0.200 -3.987 -3.706
H9 2.094 5.975 2.023
C10 -0.104 2.646 2.409
O11 -1.053 3.307 4.393
C12 -2.256 -3.635 0.281
O13 0.332 -0.503 -0.936
C14 -2.365 -1.670 2.113
H15 3.537 3.212 0.738
N16 1.743 -2.768 -4.986

SMILES: CC(=O)c1ccc(N=[N+]=[N-])o1

atom x y z
O1 2.413 -1.997 1.773
H2 3.215 -4.237 4.742
C3 0.284 2.010 2.448
C4 -2.278 2.500 3.561
C5 0.653 -0.322 0.708
H6 -3.654 -4.480 -0.750
C7 -1.849 -3.584 -1.136
C8 1.839 0.518 -1.778
H9 -2.173 4.153 4.771
C10 1.791 -2.850 4.237
H11 1.866 1.310 -6.959
H12 3.600 1.466 -1.289
H13 -0.533 3.913 -2.287
H14 1.856 -1.301 5.601
O15 2.082 3.362 2.848
H16 2.297 -1.147 -2.900
H17 -0.008 4.233 -6.957
H18 -3.652 2.781 2.055
O19 -1.609 1.141 -4.948
C20 0.198 2.272 -3.279
O21 -1.741 -1.420 0.459
C22 0.481 2.486 -6.015
H23 -0.075 -3.726 4.278
H24 -2.913 0.854 4.622
H25 -0.324 -4.897 -0.695
H26 -1.767 -3.035 -3.116

SMILES: COC(C[C@H]1CO1)(OC)C(C)=O